## Calculated conformers (isolated molecules, atoms numbered as in the SMILES, hydrogens last, from a machine-learned potential, ±0.1 kcal/mol)

### O=C(O)CC(=O)/C=C/[C@H](O)[N+](=O)[O-]

conformer	shape	energy above the lowest (kcal/mol)
1	O1-C2-O3-H14 0°; O1-C2-C4-C5 -10°; C2-C4-C5-O6 -120°; C4-C5-C7-C8 179°; C7-C8-C9-O10 -7°	0.00
2	O1-C2-O3-H14 0°; O1-C2-C4-C5 6°; C2-C4-C5-O6 118°; C4-C5-C7-C8 -177°; C7-C8-C9-O10 -8°; hydrogen bond O10-H···O12 2.09 Å	0.20
3	O1-C2-O3-H14 -179°; O1-C2-C4-C5 178°; C2-C4-C5-O6 2°; C4-C5-C7-C8 -180°; C7-C8-C9-O10 -4°; hydrogen bond O3-H···O6 1.74 Å; hydrogen bond O10-H···O13 1.97 Å	0.39
4	O1-C2-O3-H14 0°; O1-C2-C4-C5 5°; C2-C4-C5-O6 105°; C4-C5-C7-C8 0°; C7-C8-C9-O10 -6°	0.40
5	O1-C2-O3-H14 179°; O1-C2-C4-C5 -178°; C2-C4-C5-O6 -2°; C4-C5-C7-C8 2°; C7-C8-C9-O10 -3°; hydrogen bond O3-H···O6 1.73 Å; hydrogen bond O10-H···O13 2.00 Å	0.59

### O=C(O)CC(=O)/C=C\[C@H](O)[SiH3]

conformer	shape	energy above the lowest (kcal/mol)
1	O1-C2-O3-H12 -175°; O1-C2-C4-C5 165°; C2-C4-C5-O6 16°; C4-C5-C7-C8 175°; C7-C8-C9-O10 -161°; hydrogen bond O3-H···O6 1.72 Å	0.00
2	O1-C2-O3-H12 176°; O1-C2-C4-C5 -164°; C2-C4-C5-O6 -18°; C4-C5-C7-C8 170°; C7-C8-C9-O10 -159°; hydrogen bond O3-H···O6 1.73 Å	0.12
3	O1-C2-O3-H12 0°; O1-C2-C4-C5 -6°; C2-C4-C5-O6 -121°; C4-C5-C7-C8 176°; C7-C8-C9-O10 36°; hydrogen bond O10-H···O6 1.76 Å	0.61
4	O1-C2-O3-H12 -2°; O1-C2-C4-C5 103°; C2-C4-C5-O6 -107°; C4-C5-C7-C8 -178°; C7-C8-C9-O10 35°; hydrogen bond O10-H···O6 1.77 Å	1.05

### O=C(O)CC(=O)/C=C\[C@H](O)c1ccccc1

conformer	shape	energy above the lowest (kcal/mol)
1	O1-C2-O3-H17 1°; O1-C2-C4-C5 2°; C2-C4-C5-O6 -110°; C4-C5-C7-C8 -157°; C7-C8-C9-O10 -77°; hydrogen bond O10-H···O6 2.02 Å	0.00
2	O1-C2-O3-H17 175°; O1-C2-C4-C5 -160°; C2-C4-C5-O6 -23°; C4-C5-C7-C8 -162°; C7-C8-C9-O10 -76°; hydrogen bond O3-H···O6 1.76 Å; hydrogen bond O10-H···O6 2.07 Å	0.33
3	O1-C2-O3-H17 1°; O1-C2-C4-C5 -85°; C2-C4-C5-O6 -119°; C4-C5-C7-C8 171°; C7-C8-C9-O10 -148°	0.51
4	O1-C2-O3-H17 1°; O1-C2-C4-C5 -2°; C2-C4-C5-O6 -115°; C4-C5-C7-C8 161°; C7-C8-C9-O10 -142°	0.64
5	O1-C2-O3-H17 0°; O1-C2-C4-C5 7°; C2-C4-C5-O6 117°; C4-C5-C7-C8 179°; C7-C8-C9-O10 -150°	0.92

### O=C(O)C[C@H](O)/C=C\C(=O)B(O)O

conformer	shape	energy above the lowest (kcal/mol)
1	O1-C2-O3-H14 1°; O1-C2-C4-C5 10°; C2-C4-C5-O6 -62°; C4-C5-O6-H18 63°; C4-C5-C7-C8 -82°; hydrogen bond O6-H···O1 2.09 Å; hydrogen bond O13-H···O10 2.26 Å	0.00
2	O1-C2-O3-H14 -1°; O1-C2-C4-C5 135°; C2-C4-C5-O6 -58°; C4-C5-O6-H18 162°; C4-C5-C7-C8 -88°; hydrogen bond O12-H···O10 2.26 Å	3.85
3	O1-C2-O3-H14 2°; O1-C2-C4-C5 -111°; C2-C4-C5-O6 45°; C4-C5-O6-H18 54°; C4-C5-C7-C8 -81°; hydrogen bond O13-H···O10 2.25 Å	4.20
4	O1-C2-O3-H14 0°; O1-C2-C4-C5 -89°; C2-C4-C5-O6 -179°; C4-C5-O6-H18 169°; C4-C5-C7-C8 -168°; hydrogen bond O6-H···O10 1.98 Å; hydrogen bond O12-H···O10 2.24 Å	5.87
5	O1-C2-O3-H14 2°; O1-C2-C4-C5 -111°; C2-C4-C5-O6 46°; C4-C5-O6-H18 55°; C4-C5-C7-C8 -82°	11.65